## Isomers, calculated (gas phase, 298.15 K, machine-learned potential, ±0.4 kcal/mol)

### C5H8N2O2S

isomer	relative enthalpy (kcal/mol)
COc1cc([S@](C)=O)[nH]n1	63.6
C[S@](=O)c1cc(CO)n[nH]1	57.7
Cc1c[nH]c(S(C)(=O)=O)n1	28.8
CSCNC(=O)OCC#N	22.4
NC[C@H]1C(=O)NC(=O)[C@@H]1S	0.0

### C11H19NO3S

isomer	relative enthalpy (kcal/mol)
C=C[C@H]1CC[C@H]2CCC[C@H](S(N)(=O)=O)[C@@H]2O1	3.5
C=C[C@H]1CC[C@H]2CCC[C@H](S(N)(=O)=O)[C@H]2O1	3.3
C=C[C@H]1CC[C@H]2CCC[C@@H](S(N)(=O)=O)[C@@H]2O1	0.4
C=C[C@H]1CC[C@H]2CCC[C@@H](S(N)(=O)=O)[C@H]2O1	0.0